Heats of reaction, calculated (isolated molecules, 298.15 K, ±1.8 kJ/mol):

reaction: heat of reaction (kJ/mol)
O=C=CC=O + methane (C) ⇌ formaldehyde (C=O) + CC=C=O: 69.7